**Conformers of CC(=O)O[C@@H](CCF)C(N)=O (calculated, isolated molecules, atoms numbered as in the SMILES, hydrogens last, ±0.1 kcal/mol)**

conformer: shape | relative energy (kcal/mol)
1: C1-C2-O4-C5 -175°; C2-O4-C5-C6 151°; O4-C5-C6-C7 -61°; C5-C6-C7-F8 -59°; O4-C5-C9-N10 76°; hydrogen bond N10-H···O3 2.08 Å | 0.00
2: C1-C2-O4-C5 176°; C2-O4-C5-C6 178°; O4-C5-C6-C7 -63°; C5-C6-C7-F8 -62°; O4-C5-C9-N10 143° | 1.01
3: C1-C2-O4-C5 179°; C2-O4-C5-C6 81°; O4-C5-C6-C7 45°; C5-C6-C7-F8 56°; O4-C5-C9-N10 5° | 1.15
4: C1-C2-O4-C5 -176°; C2-O4-C5-C6 150°; O4-C5-C6-C7 -173°; C5-C6-C7-F8 172°; O4-C5-C9-N10 76°; hydrogen bond N10-H···O3 2.07 Å | 1.57
5: C1-C2-O4-C5 -178°; C2-O4-C5-C6 150°; O4-C5-C6-C7 -64°; C5-C6-C7-F8 -178°; O4-C5-C9-N10 72°; hydrogen bond N10-H···O3 2.08 Å | 1.64